## Calculated geometry and vibrations (gas phase, Å, at the energy minimum)

### CC(=O)c1cc(NN)c(/N=N/[C@@]23CCCCN[C@H]2CCCC3)[nH]1, C16H26N6O

49
C16H26N6O
C -1.186 -2.624 2.641
N 1.900 -0.382 -1.256
H -0.814 -2.637 0.511
C 3.519 -1.110 -2.930
H -1.838 0.012 3.318
C -4.067 -0.312 -0.564
H -0.664 -3.567 2.809
H -4.549 1.764 -0.713
H -4.613 -0.265 0.388
C -2.358 -1.209 0.928
H -3.000 1.380 1.580
C -1.659 -2.536 1.194
H 5.638 -0.812 -2.877
H 5.021 -1.597 -4.350
H 2.098 2.909 0.832
C 4.831 -0.827 -3.610
H 0.648 -1.524 2.430
H -2.356 -3.351 0.979
O 2.834 -2.079 -3.208
N -2.892 -1.169 -0.427
H -3.182 -1.119 1.657
C 2.774 1.499 -0.417
C -2.091 1.332 0.972
H -1.412 2.091 1.362
H 4.803 0.150 -4.091
C -3.731 1.108 -1.022
H 3.480 3.770 -1.147
C 1.687 0.624 -0.359
H 1.263 -1.139 -1.443
H -3.127 -2.110 -0.707
C 3.652 0.995 -1.399
C -2.403 1.649 -0.494
H -1.595 1.265 -1.115
N 2.957 2.605 0.401
H -0.015 -1.482 4.053
H -4.745 -0.764 -1.289
H -0.284 0.715 2.877
C -0.960 -0.118 2.679
C -0.283 -1.448 2.996
H -2.402 2.732 -0.627
H -2.057 -2.620 3.303
C -1.421 -0.027 1.218
H 4.596 1.412 -1.703
H 4.638 3.565 -0.008
H -3.700 1.140 -2.112
N -0.238 -0.191 0.340
N 0.580 0.758 0.449
C 3.075 -0.169 -1.900
N 3.649 3.713 -0.147

Harmonic vibrations (cm^-1): 10, 32, 46, 60, 75, 86, 92, 102, 115, 135, 141, 158, 173, 221, 224, 258, 273, 283, 288, 312, 323, 343, 361, 375, 383, 405, 429, 461, 475, 491, 515, 547, 556, 573, 595, 608, 616, 630, 661, 693, 710, 718, 755, 779, 796, 802, 830, 848, 869, 880, 889, 921, 934, 942, 960, 978, 989, 996, 1001, 1002, 1035, 1046, 1081, 1090, 1100, 1106, 1129, 1132, 1135, 1144, 1177, 1181, 1201, 1214, 1227, 1238, 1247, 1256, 1268, 1292, 1301, 1316, 1328, 1332, 1353, 1362, 1365, 1375, 1383, 1386, 1390, 1392, 1394, 1401, 1407, 1429, 1456, 1468, 1474, 1477, 1482, 1485, 1488, 1488, 1493, 1494, 1498, 1500, 1507, 1513, 1518, 1544, 1620, 1689, 1720, 2904, 2955, 3017, 3021, 3025, 3027, 3028, 3035, 3048, 3049, 3065, 3074, 3078, 3080, 3081, 3085, 3089, 3103, 3121, 3167, 3256, 3449, 3546, 3565, 3583, 3640
Zero-point energy: 267.3 kcal/mol
Entropy at 298.15 K (vibrations below 60 cm^-1 counted as 60): 649.2 J/(mol K)
Rotational constants (GHz): 0.353, 0.152, 0.142

### CC(=O)c1cc(NS(=O)(=O)[C@@H]2CCNC2)cc2ccncc12, C15H17N3O3S

39
C15H17N3O3S
O -2.743 -1.847 -3.330
H 2.808 0.115 3.435
C 1.897 0.699 3.329
C 0.673 2.097 -2.699
C -0.784 0.170 -2.467
H 2.473 -0.715 0.844
H -1.151 1.037 3.000
C -2.238 -1.944 -2.230
H 2.554 2.297 2.208
H 0.301 2.817 2.657
C -0.151 2.549 -3.693
C -1.100 -1.062 -1.805
H -2.871 -2.576 -0.257
O -0.200 -2.357 2.009
H 0.249 -0.549 4.044
H 0.060 3.476 -4.210
H -0.741 0.268 1.483
C 0.656 -0.163 3.110
C 0.525 1.989 1.975
N -1.270 1.896 -4.094
H -3.667 -3.385 -1.636
C -0.320 0.761 2.357
O 2.128 -2.283 2.887
S 1.032 -1.667 2.216
H -2.010 -3.800 -1.179
H 0.338 2.321 0.956
H -2.450 0.250 -3.848
C -1.561 0.755 -3.506
N 1.910 1.522 2.121
C -2.732 -2.987 -1.255
C 1.150 0.408 -0.969
C -0.316 -1.495 -0.761
H 1.749 1.286 4.244
N 1.614 -1.239 0.732
H 2.005 0.981 -0.637
H 1.548 2.661 -2.406
C 0.364 0.884 -2.045
C 0.804 -0.750 -0.323
H -0.533 -2.421 -0.255

Harmonic vibrations (cm^-1): 22, 34, 39, 60, 83, 96, 111, 142, 174, 182, 195, 209, 222, 243, 266, 282, 318, 336, 349, 363, 402, 422, 466, 468, 495, 521, 523, 568, 570, 589, 608, 629, 641, 680, 701, 720, 736, 789, 798, 825, 836, 853, 889, 897, 900, 922, 935, 954, 956, 963, 968, 995, 997, 1031, 1041, 1044, 1070, 1078, 1109, 1138, 1173, 1178, 1193, 1202, 1214, 1227, 1243, 1252, 1268, 1276, 1305, 1313, 1319, 1334, 1348, 1371, 1392, 1399, 1407, 1423, 1436, 1441, 1478, 1484, 1484, 1490, 1506, 1519, 1534, 1538, 1620, 1636, 1666, 1742, 2979, 2997, 3050, 3088, 3096, 3100, 3116, 3124, 3136, 3167, 3176, 3182, 3194, 3236, 3248, 3539, 3551
Zero-point energy: 195.6 kcal/mol
Entropy at 298.15 K (vibrations below 60 cm^-1 counted as 60): 594.6 J/(mol K)
Rotational constants (GHz): 0.430, 0.197, 0.152